Reaction thermochemistry (computed, gas phase, 298.15 K, from a machine-learned potential, ±3 kJ/mol)

reaction: ΔH (kJ/mol) | ΔG (kJ/mol) | log10 K
CN(C)CC=CC(=O)CCc1ccccc1 + water (O) -> CN(C)CC(O)CC(=O)CCc1ccccc1: -45.2 | 6.2 | -1.1
CN(C)CC=CC(=O)CCc1ccccc1 + hydrogen ([H][H]) -> CN(C)CCCC(=O)CCc1ccccc1: -118.0 | -78.3 | 13.7
CN(C)CS(=O)(=O)NC[N+](=O)[O-] + chlorine (ClCl) -> CN(C)CS(=O)(=O)NC(Cl)[N+](=O)[O-] + hydrogen chloride (Cl): -90.2 | -89.4 | 15.7
CN(C)CS(=O)(=O)NC[N+](=O)[O-] + chlorine (ClCl) -> CN(C)C(Cl)S(=O)(=O)NC[N+](=O)[O-] + hydrogen chloride (Cl): -105.5 | -107.7 | 18.9
CCC(=O)C(=O)CO + hydrogen cyanide (C#N) -> CCC(O)(C#N)C(=O)CO: -50.9 | -2.2 | 0.4
CCC(=O)C(=O)CO + hydrogen cyanide (C#N) -> CCC(=O)C(O)(C#N)CO: -63.2 | -13.9 | 2.4
CCc1cccc2ccc(S)cc12 + nitric acid (O[N+](=O)[O-]) -> CCc1cc([N+](=O)[O-])cc2ccc(S)cc12 + water (O): -130.6 | -126.0 | 22.1
CCc1cccc2ccc(S)cc12 + chlorine (ClCl) -> CCc1cccc2ccc(S)c(Cl)c12 + hydrogen chloride (Cl): -92.0 | -87.9 | 15.4
COC(=O)c1ccc2ccc(CN)nc2c1 + nitric acid (O[N+](=O)[O-]) -> COC(=O)c1ccc2ccc(CN)nc2c1[N+](=O)[O-] + water (O): -91.9 | -84.8 | 14.8
COC(=O)c1ccc2ccc(CN)nc2c1 + methane (C) -> methyl formate (COC=O) + Cc1ccc2ccc(CN)nc2c1: 38.7 | 27.6 | -4.8
c1coc(-c2c[nH]c3ccccc23)c1 + nitric acid (O[N+](=O)[O-]) -> O=[N+]([O-])c1ccc2c(-c3ccco3)c[nH]c2c1 + water (O): -133.0 | -127.0 | 22.2
c1coc(-c2c[nH]c3ccccc23)c1 + nitric acid (O[N+](=O)[O-]) -> O=[N+]([O-])c1[nH]c2ccccc2c1-c1ccco1 + water (O): -116.8 | -109.0 | 19.1
Fc1ccncc1F + chlorine (ClCl) -> Fc1ccnc(Cl)c1F + hydrogen chloride (Cl): -117.6 | -115.4 | 20.2
Fc1ccncc1F + chlorine (ClCl) -> Fc1cnc(Cl)cc1F + hydrogen chloride (Cl): -121.9 | -119.9 | 21.0
OCCN=CCC1CC1 -> C=CN=CCC1CC1 + water (O): 28.2 | -19.1 | 3.3
OCCN=CCC1CC1 -> O=CCN=CCC1CC1 + hydrogen ([H][H]): 83.4 | 44.4 | -7.8